# Conformers of C=C[C@H](CC(C)=O)N/C=C\[C@@H]1CO1, computed (isolated molecules, atoms numbered as in the SMILES, hydrogens last, ±0.4 kJ/mol)

conformer,shape,relative energy (kJ/mol)
1,C1-C2-C3-C4 -2°; C2-C3-C4-C5 176°; C3-C4-C5-C6 117°; C2-C3-N8-C9 -149°; C3-N8-C9-C10 -156°; hydrogen bond N8-H···O13 2.18 Å,0.0
2,C1-C2-C3-C4 -108°; C2-C3-C4-C5 66°; C3-C4-C5-C6 -122°; C2-C3-N8-C9 -62°; C3-N8-C9-C10 -153°; hydrogen bond N8-H···O13 2.04 Å,2.4
3,C1-C2-C3-C4 -101°; C2-C3-C4-C5 66°; C3-C4-C5-C6 -119°; C2-C3-N8-C9 -167°; C3-N8-C9-C10 -153°; hydrogen bond N8-H···O13 2.05 Å,4.6
4,C1-C2-C3-C4 -113°; C2-C3-C4-C5 176°; C3-C4-C5-C6 -169°; C2-C3-N8-C9 -56°; C3-N8-C9-C10 -147°; hydrogen bond N8-H···O7 2.13 Å,5.9
5,C1-C2-C3-C4 -120°; C2-C3-C4-C5 -64°; C3-C4-C5-C6 -104°; C2-C3-N8-C9 -60°; C3-N8-C9-C10 -153°; hydrogen bond N8-H···O13 2.01 Å,6.1